Calculated proton affinities of C#CCCC=O (gas phase, 298.15 K, machine-learned potential, ±0.018 eV)

ion formed	atom	proton affinity (eV)
C#CCCC=[OH+]	O	8.348